Conformers (computed, isolated molecules, atoms numbered as in the SMILES, hydrogens last, ±0.1 kcal/mol):

**COCOC(=O)[C@H]1C[C@]2([Si](C)(C)C)CCC[C@@H]2S1**

{"conformer": "1", "shape": "C1-O2-C3-O4 -65°; O2-C3-O4-C5 -82°; C3-O4-C5-O6 -9°; O4-C5-C7-C8 176°; C8-C9-Si10-C11 -65°", "energy_above_the_lowest_kcal_per_mol": 0.00}
{"conformer": "2", "shape": "C1-O2-C3-O4 70°; O2-C3-O4-C5 -177°; C3-O4-C5-O6 -3°; O4-C5-C7-C8 173°; C8-C9-Si10-C11 -65°", "energy_above_the_lowest_kcal_per_mol": 0.43}
{"conformer": "3", "shape": "C1-O2-C3-O4 -70°; O2-C3-O4-C5 -176°; C3-O4-C5-O6 -2°; O4-C5-C7-C8 172°; C8-C9-Si10-C11 53°", "energy_above_the_lowest_kcal_per_mol": 0.99}
{"conformer": "4", "shape": "C1-O2-C3-O4 -69°; O2-C3-O4-C5 171°; C3-O4-C5-O6 5°; O4-C5-C7-C8 -49°; C8-C9-Si10-C11 53°", "energy_above_the_lowest_kcal_per_mol": 1.14}
{"conformer": "5", "shape": "C1-O2-C3-O4 -70°; O2-C3-O4-C5 173°; C3-O4-C5-O6 3°; O4-C5-C7-C8 -55°; C8-C9-Si10-C11 55°", "energy_above_the_lowest_kcal_per_mol": 1.17}

**COCOC(=O)[C@H]1C[C@@]2([Si](C)(C)C)CCC[C@H]2S1**

{"conformer": "1", "shape": "C1-O2-C3-O4 69°; O2-C3-O4-C5 -175°; C3-O4-C5-O6 -5°; O4-C5-C7-C8 177°; C8-C9-Si10-C11 -55°", "energy_above_the_lowest_kcal_per_mol": 0.00}
{"conformer": "2", "shape": "C1-O2-C3-O4 -66°; O2-C3-O4-C5 -81°; C3-O4-C5-O6 -8°; O4-C5-C7-C8 -179°; C8-C9-Si10-C11 -54°", "energy_above_the_lowest_kcal_per_mol": 0.26}
{"conformer": "3", "shape": "C1-O2-C3-O4 69°; O2-C3-O4-C5 -179°; C3-O4-C5-O6 -3°; O4-C5-C7-C8 170°; C8-C9-Si10-C11 -174°", "energy_above_the_lowest_kcal_per_mol": 0.73}
{"conformer": "4", "shape": "C1-O2-C3-O4 -69°; O2-C3-O4-C5 174°; C3-O4-C5-O6 3°; O4-C5-C7-C8 -62°; C8-C9-Si10-C11 -53°", "energy_above_the_lowest_kcal_per_mol": 1.47}
{"conformer": "5", "shape": "C1-O2-C3-O4 70°; O2-C3-O4-C5 -170°; C3-O4-C5-O6 -5°; O4-C5-C7-C8 172°; C8-C9-Si10-C11 -58°", "energy_above_the_lowest_kcal_per_mol": 1.52}